Conformers (computed, isolated molecules, atoms numbered as in the SMILES, hydrogens last, ±0.1 kcal/mol):

**C=C[C@H](S/C=C/[S@@](C)=O)P(C)C**

| conformer | shape | relative energy (kcal/mol) |
| --- | --- | --- |
| 1 | C1-C2-C3-S4 -118°; C2-C3-S4-C5 66°; C3-S4-C5-C6 166°; C5-C6-S7-C8 -114°; C2-C3-P10-C11 -166° | 0.00 |
| 2 | C1-C2-C3-S4 -123°; C2-C3-S4-C5 60°; C3-S4-C5-C6 168°; C5-C6-S7-C8 -116°; C2-C3-P10-C11 44° | 0.62 |
| 3 | C1-C2-C3-S4 11°; C2-C3-S4-C5 69°; C3-S4-C5-C6 168°; C5-C6-S7-C8 -116°; C2-C3-P10-C11 -177° | 1.09 |
| 4 | C1-C2-C3-S4 -120°; C2-C3-S4-C5 -60°; C3-S4-C5-C6 162°; C5-C6-S7-C8 -114°; C2-C3-P10-C11 -65° | 1.11 |
| 5 | C1-C2-C3-S4 20°; C2-C3-S4-C5 63°; C3-S4-C5-C6 -178°; C5-C6-S7-C8 -116°; C2-C3-P10-C11 55° | 1.98 |

**C=C[C@H](S/C=C\[S@@](C)=O)P(C)C**

| conformer | shape | relative energy (kcal/mol) |
| --- | --- | --- |
| 1 | C1-C2-C3-S4 -119°; C2-C3-S4-C5 65°; C3-S4-C5-C6 165°; C5-C6-S7-C8 96°; C2-C3-P10-C11 -65° | 0.00 |
| 2 | C1-C2-C3-S4 -128°; C2-C3-S4-C5 56°; C3-S4-C5-C6 167°; C5-C6-S7-C8 93°; C2-C3-P10-C11 42° | 0.79 |
| 3 | C1-C2-C3-S4 -121°; C2-C3-S4-C5 -63°; C3-S4-C5-C6 160°; C5-C6-S7-C8 96°; C2-C3-P10-C11 -166° | 0.80 |
| 4 | C1-C2-C3-S4 -121°; C2-C3-S4-C5 -62°; C3-S4-C5-C6 161°; C5-C6-S7-C8 103°; C2-C3-P10-C11 -64° | 0.82 |
| 5 | C1-C2-C3-S4 11°; C2-C3-S4-C5 68°; C3-S4-C5-C6 171°; C5-C6-S7-C8 92°; C2-C3-P10-C11 79° | 0.99 |

**C=C[C@H](S/C=C/[S@](C)=O)S(C)(=O)=O**

| conformer | shape | relative energy (kcal/mol) |
| --- | --- | --- |
| 1 | C1-C2-C3-S4 -145°; C2-C3-S4-C5 162°; C3-S4-C5-C6 148°; C5-C6-S7-C8 109°; C2-C3-S10-C11 56° | 0.00 |
| 2 | C1-C2-C3-S4 -120°; C2-C3-S4-C5 -50°; C3-S4-C5-C6 150°; C5-C6-S7-C8 121°; C2-C3-S10-C11 178° | 0.33 |
| 3 | C1-C2-C3-S4 -116°; C2-C3-S4-C5 75°; C3-S4-C5-C6 165°; C5-C6-S7-C8 119°; C2-C3-S10-C11 -173° | 0.47 |
| 4 | C1-C2-C3-S4 -141°; C2-C3-S4-C5 160°; C3-S4-C5-C6 -160°; C5-C6-S7-C8 113°; C2-C3-S10-C11 57° | 0.64 |
| 5 | C1-C2-C3-S4 -123°; C2-C3-S4-C5 -52°; C3-S4-C5-C6 154°; C5-C6-S7-C8 -118°; C2-C3-S10-C11 -179° | 0.88 |

**C=C[C@H](S/C=C/[S@@](C)=O)S(C)(=O)=O**

| conformer | shape | relative energy (kcal/mol) |
| --- | --- | --- |
| 1 | C1-C2-C3-S4 -2°; C2-C3-S4-C5 159°; C3-S4-C5-C6 -167°; C5-C6-S7-C8 117°; C2-C3-S10-C11 66° | 0.00 |
| 2 | C1-C2-C3-S4 -3°; C2-C3-S4-C5 164°; C3-S4-C5-C6 150°; C5-C6-S7-C8 109°; C2-C3-S10-C11 65° | 0.01 |
| 3 | C1-C2-C3-S4 -116°; C2-C3-S4-C5 77°; C3-S4-C5-C6 170°; C5-C6-S7-C8 -114°; C2-C3-S10-C11 -171° | 0.08 |
| 4 | C1-C2-C3-S4 -114°; C2-C3-S4-C5 -42°; C3-S4-C5-C6 -110°; C5-C6-S7-C8 -116°; C2-C3-S10-C11 -176° | 0.18 |
| 5 | C1-C2-C3-S4 -112°; C2-C3-S4-C5 -50°; C3-S4-C5-C6 -132°; C5-C6-S7-C8 -110°; C2-C3-S10-C11 -179° | 0.19 |